## Calculated bonds broken and formed (isolated molecules, 298.15 K, bond dissociation enthalpies in kcal/mol, ±0.5 kcal/mol)

O=NC(O)CCCO + Br (hydrogen bromide) → OCBr + CCC(O)N=O; broken C-C in O=NC(O)CCCO 87.7, Br-H in Br (hydrogen bromide) 87.2; formed C-Br in OCBr 68.7, C-H in CCC(O)N=O 101.9; ΔH 174.9 - 170.6 = 4.3 kcal/mol